# Bond strengths of C#Cc1cc(C2CC2)ccn1, calculated (gas phase, 298.15 K, from a machine-learned potential, ±0.02 eV)

bond	radicals formed	bond dissociation enthalpy (eV)
C-H	C#Cc1cc([C]2CC2)ccn1 + [H]	4.288
C-H	C#Cc1cc(C2CC2)c[c]n1 + [H]	4.653
C-H	C#Cc1cc(C2[CH]C2)ccn1 + [H]	4.706
C-H	C#Cc1cc(C2CC2)[c]cn1 + [H]	4.904
C-H	C#Cc1[c]c(C2CC2)ccn1 + [H]	4.912
C-C	C#Cc1c[c]ccn1 + [CH]1CC1	4.922
C-H	[C]#Cc1cc(C2CC2)ccn1 + [H]	5.732
C-C	[C]#C + [c]1cc(C2CC2)ccn1	5.775